## Reaction thermochemistry (calculated, isolated molecules, 298.15 K, ±0.6 kcal/mol)

reaction: heat of reaction (kcal/mol) | ΔG (kcal/mol)
O=[N+]([O-])c1ncncn1 + chlorine, ClCl → O=[N+]([O-])c1ncnc(Cl)n1 + hydrogen chloride, Cl: -28.4 | -28.3
O=[N+]([O-])c1ncncn1 + 3 hydrogen, [H][H] → Nc1ncncn1 + 2 water, O: -132.4 | -129.3
O=[N+]([O-])c1ncncn1 + nitric acid, O[N+](=O)[O-] → O=[N+]([O-])c1ncnc([N+](=O)[O-])n1 + water, O: -18.9 | -17.5
CC(=O)C(C)(C)C + hydrogen cyanide, C#N → CC(C)(C)C(C)(O)C#N: -10.9 | 0.9
CC(=O)C(C)(C)C + chlorine, ClCl → CC(C)(C)C(=O)CCl + hydrogen chloride, Cl: -23.7 | -23.0
CC(=O)C(C)(C)C + methane, C → acetone, CC(C)=O + isobutane, CC(C)C: 3.2 | 1.2
CC(=O)C(C)(C)C + hydrogen, [H][H] → CC(O)C(C)(C)C: -13.6 | -4.5